Conformers (computed, gas phase, atoms numbered as in the SMILES, hydrogens last, from a machine-learned potential, ±0.4 kJ/mol)

**CC[C@@H]1NCC[C@@]2(NC(=O)c3cnc[nH]3)SCCC[C@H]12**

conformer  shape                                                                                                                                                                                                             ΔE (kJ/mol)
1          C1-C2-C3-N4 32°; C6-C7-N8-C9 54°; C7-N8-C9-O10 -7°; N8-C9-C11-C12 0°; C2 on C3 axial; N8 on C7 axial; S16 on C7 equatorial; C19 on C20 equatorial; C6 on C7 equatorial; N8 on C7 axial; C3 on C20 equatorial      0.0
2          C1-C2-C3-N4 -62°; C6-C7-N8-C9 61°; C7-N8-C9-O10 -9°; N8-C9-C11-C12 2°                                                                                                                                             0.4
3          C1-C2-C3-N4 -69°; C6-C7-N8-C9 54°; C7-N8-C9-O10 -5°; N8-C9-C11-C12 -157°; C2 on C3 axial; N8 on C7 axial; S16 on C7 equatorial; C19 on C20 equatorial; C6 on C7 equatorial; N8 on C7 axial; C3 on C20 equatorial  3.1
4          C1-C2-C3-N4 -60°; C6-C7-N8-C9 54°; C7-N8-C9-O10 -12°; N8-C9-C11-C12 1°                                                                                                                                            7.7
5          C1-C2-C3-N4 48°; C6-C7-N8-C9 54°; C7-N8-C9-O10 12°; N8-C9-C11-C12 1°                                                                                                                                              9.2

**CC[C@@H]1NCC[C@]2(NC(=O)c3cnc[nH]3)SCCC[C@@H]12**

conformer  shape                                                                                                                                                                                                                ΔE (kJ/mol)
1          C1-C2-C3-N4 69°; C6-C7-N8-C9 118°; C7-N8-C9-O10 -4°; N8-C9-C11-C12 -4°; C2 on C3 equatorial; N8 on C7 axial; S16 on C7 equatorial; C19 on C20 equatorial; C6 on C7 equatorial; N8 on C7 axial; C3 on C20 equatorial  0.0
2          C1-C2-C3-N4 -69°; C6-C7-N8-C9 -157°; C7-N8-C9-O10 7°; N8-C9-C11-C12 3°; hydrogen bond N8-H···N4 2.13 Å                                                                                                               5.5
3          C1-C2-C3-N4 66°; C6-C7-N8-C9 42°; C7-N8-C9-O10 9°; N8-C9-C11-C12 3°; hydrogen bond N4-H···O10 2.20 Å                                                                                                                 10.2
4          C1-C2-C3-N4 70°; C6-C7-N8-C9 -56°; C7-N8-C9-O10 8°; N8-C9-C11-C12 155°; C2 on C3 equatorial; N8 on C7 axial; S16 on C7 equatorial; C19 on C20 equatorial; C6 on C7 equatorial; N8 on C7 axial; C3 on C20 equatorial  11.9
5          C1-C2-C3-N4 63°; C6-C7-N8-C9 -163°; C7-N8-C9-O10 10°; N8-C9-C11-C12 4°; hydrogen bond N8-H···N4 2.22 Å                                                                                                               12.1